# Tautomers, calculated (isolated molecules, 298.15 K, ±2 kJ/mol)

tautomer A: tautomer B | ΔH (A to B) (kJ/mol) | ΔG (A to B) (kJ/mol)
CC=C1C=C(S)C=C(C(F)(F)F)C1: CCc1cc(S)cc(C(F)(F)F)c1 | -111.3 | -108.3
CCC1=CC(C(F)(F)F)=CC(=S)C1: CCc1cc(S)cc(C(F)(F)F)c1 | -100.6 | -101.6
CC=C1C=C(C(F)(F)F)C=C(S)C1: CCc1cc(S)cc(C(F)(F)F)c1 | -107.1 | -104.2
CCC1=CC(=S)C=C(C(F)(F)F)C1: CCc1cc(S)cc(C(F)(F)F)c1 | -83.9 | -85.9
COC(=O)C(N)=C(O)NCCN: COC(=O)C(N)C(=O)NCCN | -30.9 | -33.6
COC(=O)C(N)C(O)=NCCN: COC(=O)C(N)C(=O)NCCN | -55.0 | -56.3
COC(O)C(=N)C(O)=NCCN: COC(=O)C(N)C(=O)NCCN | -134.1 | -137.7
COC(O)C(=N)C(=O)NCCN: COC(=O)C(N)C(=O)NCCN | -82.3 | -85.2
[N-]=[NH+]Nc1ccc(C2=CC2)o1: [N-]=[N+]=Nc1ccc(C2CC2)o1 | -251.3 | -244.6
[N-]=[NH+]N=C1CC=C(C2=CC2)O1: [N-]=[N+]=Nc1ccc(C2CC2)o1 | -284.6 | -277.7
[N-]=[NH+]N=C1C=CC(=C2CC2)O1: [N-]=[N+]=Nc1ccc(C2CC2)o1 | -204.8 | -201.2
CN=C(C=[N+]([O-])O)OC: CN=C(C[N+](=O)[O-])OC | -26.7 | -31.9
CNC(=C=[N+]([O-])O)OC: CN=C(C[N+](=O)[O-])OC | -158.0 | -157.8
CNC(=C[N+](=O)[O-])OC: CN=C(C[N+](=O)[O-])OC | 7.9 | 4.1
CC(O)=CC(C(=O)NCC#N)C(C)C: CC(=O)CC(C(=O)NCC#N)C(C)C | -34.5 | -39.6
C=C(O)CC(=C(O)NCC#N)C(C)C: CC(=O)CC(C(=O)NCC#N)C(C)C | -157.8 | -163.0
C=C(O)CC(C(O)=NCC#N)C(C)C: CC(=O)CC(C(=O)NCC#N)C(C)C | -104.1 | -112.9
CC(O)=CC(=C(O)NCC#N)C(C)C: CC(=O)CC(C(=O)NCC#N)C(C)C | -134.5 | -138.7